## Computed reaction enthalpies from bond strengths (gas phase, 298.15 K, bond dissociation enthalpies in kcal/mol, ±0.5 kcal/mol)

CN(C)C1C=CCC=C1 + OO -> O + CN(C)C1C=CC(O)C=C1
Broken: H-C in CN(C)C1C=CCC=C1 76.0, O-O in OO 50.1
Formed: H-O in O 118.6, C-O in CN(C)C1C=CC(O)C=C1 71.1
ΔH = 126.1 - 189.7 = -63.6 kcal/mol